**Reaction energies, computed (gas phase, 298.15 K, ±2 to 5 kJ/mol)**

reaction	type	ΔH (kJ/mol)	Gibbs energy of reaction (kJ/mol)
ON=C(Cl)C1CCC(Nc2nnn[nH]2)S1 + C = CC1CCC(Nc2nnn[nH]2)S1 + ON=CCl	exchange of groups with methane	37.7	22.7
ON=C(Cl)C1CCC(Nc2nnn[nH]2)S1 + [H][H] = ONC(Cl)C1CCC(Nc2nnn[nH]2)S1	hydrogenation of the C=N bond	-58.6	-24.5
ON=C(Cl)c1ccoc1 + [H][H] = ONC(Cl)c1ccoc1	hydrogenation of the C=N bond	-57.4	-20.7
ON=C(Cl)c1ccoc1 + O[N+](=O)[O-] = O=[N+]([O-])c1cc(C(Cl)=NO)co1 + O	nitration of the aromatic ring with nitric acid	-99.7	-94.0
ON=C(Cl)c1nsnc1S + [H][H] = ONC(Cl)c1nsnc1S	hydrogenation of the C=N bond	-64.3	-30.2
ON=C(Cl)c1nsnc1S + C = Cc1nsnc1S + ON=CCl	exchange of groups with methane	14.2	0.9
ON=C(O)C1CNCO1 + ClCl = ON=C(O)C1(Cl)CNCO1 + Cl	chlorination of a saturated carbon	-126.4	-123.1
ON=C(O)C1CNCO1 + ClCl = ON=C(O)C1OCNC1Cl + Cl	chlorination of a saturated carbon	-120.2	-117.4
ON=C(O)c1ccc(B(O)O)cc1CC(Cl)C(S)c1cn[nH]n1 + C = CC(Cl)Cc1cc(B(O)O)ccc1C(O)=NO + SCc1cn[nH]n1	exchange of groups with methane	23.8	7.9
ON=C(O)c1ccc(B(O)O)cc1CC(Cl)C(S)c1cn[nH]n1 = ON=C(O)c1ccc(B(O)O)cc1CC=C(S)c1cn[nH]n1 + Cl	loss of hydrogen chloride	61.2	14.2
ON=C(c1csnn1)C(F)F + [H][H] = ONC(c1csnn1)C(F)F	hydrogenation of the C=N bond	-61.2	-27.8
ON=C(c1csnn1)C(F)F + O[N+](=O)[O-] = O=[N+]([O-])c1snnc1C(=NO)C(F)F + O	nitration of the aromatic ring with nitric acid	-58.0	-54.5
ON=C(c1nnns1)C(COCn1ccnn1)C1CO1 + ClCl = ON=C(c1nnns1)C(COCn1nncc1Cl)C1CO1 + Cl	chlorination of the aromatic ring	-110.6	-104.7
ON=C(c1nnns1)C(COCn1ccnn1)C1CO1 + O[N+](=O)[O-] = O=[N+]([O-])c1cn(COCC(C(=NO)c2nnns2)C2CO2)nn1 + O	nitration of the aromatic ring with nitric acid	-106.4	-96.0
ON=CC(CCc1cc[nH]c1)c1nncs1 + [H][H] = ONCC(CCc1cc[nH]c1)c1nncs1	hydrogenation of the C=N bond	-63.7	-27.8
ON=CC(CCc1cc[nH]c1)c1nncs1 + O[N+](=O)[O-] = O=[N+]([O-])c1c[nH]cc1CCC(C=NO)c1nncs1 + O	nitration of the aromatic ring with nitric acid	-131.6	-121.7